**Electron affinities of radicals (calculated, isolated molecules, 298.15 K, ±2 kJ/mol)**

radical	anion	electron affinity (kJ/mol)
CC(C)[C](N)C(=O)OCC1CC1	CC(C)[C-](N)C(=O)OCC1CC1	98.6
CC(C)[C](N)C(=O)OCN	CC(C)[C-](N)C(=O)OCN	98.7
CC(C)[C](N)C(=O)OCCc1ccccc1	CC(C)[C-](N)C(=O)OCCc1ccccc1	110.5
CC(C)C([NH])C(=O)OCC1CC1	CC(C)C([NH-])C(=O)OCC1CC1	131.5
CC(C)C([NH])C(=O)OCN	CC(C)C([NH-])C(=O)OCN	132.0
CC(C)C([NH])C(=O)OCCc1ccccc1	CC(C)C([NH-])C(=O)OCCc1ccccc1	136.5
CC(C)C([NH])C(=O)OCCl	CC(C)C([NH-])C(=O)OCCl	143.8
CC(C)[C](N)C(=O)OCCl	CC(C)[C-](N)C(=O)OCCl	146.7